# Calculated heats of reaction (gas phase, 298.15 K, machine-learned potential, ±3 kJ/mol)

| reaction | heat of reaction (kJ/mol) |
| --- | --- |
| Brc1nccc(-c2ccccc2)n1 + nitric acid, O[N+](=O)[O-] = O=[N+]([O-])c1ccc(-c2ccnc(Br)n2)cc1 + water, O | -122.6 |
| Brc1nccc(Cc2ccccc2)n1 + nitric acid, O[N+](=O)[O-] = O=[N+]([O-])c1cc(Cc2ccccc2)nc(Br)n1 + water, O | -107.0 |
| C#Cc1ccnc(-c2ccccc2)n1 + nitric acid, O[N+](=O)[O-] = C#Cc1ccnc(-c2cccc([N+](=O)[O-])c2)n1 + water, O | -127.5 |
| C#Cc1ccnc(C(=O)O)n1 + hydrogen, [H][H] = C=Cc1ccnc(C(=O)O)n1 | -193.0 |
| C#Cc1ccnc(C(C)=O)n1 + chlorine, ClCl = C#Cc1cc(Cl)nc(C(C)=O)n1 + hydrogen chloride, Cl | -126.0 |
| C#Cc1ccnc(C(F)(F)F)n1 + chlorine, ClCl = C#Cc1nc(C(F)(F)F)ncc1Cl + hydrogen chloride, Cl | -109.8 |